Molecules relaxed and distorted: computed positions (Å); atoms in the order of the SMILES, hydrogens last

COc1ccc(C/C=C\C=O)cc1

Relaxed:
Positions:
C1 -2.408 -3.896 -0.327
O2 -2.084 -2.774 -1.126
C3 -1.215 -1.874 -0.597
C4 -0.618 -1.996 0.653
C5 0.264 -1.006 1.089
C6 0.562 0.098 0.307
C7 1.515 1.170 0.782
C8 0.810 2.482 0.953
C9 1.067 3.642 0.330
C10 2.127 3.851 -0.661
O11 2.336 4.927 -1.181
C12 -0.055 0.206 -0.945
C13 -0.928 -0.765 -1.397
H14 -1.522 -4.494 -0.109
H15 -2.878 -3.590 0.609
H16 -3.108 -4.485 -0.909
H17 -0.822 -2.842 1.290
H18 0.727 -1.112 2.063
H19 2.354 1.254 0.094
H20 1.927 0.868 1.748
H21 -0.014 2.460 1.659
H22 0.469 4.518 0.546
H23 2.743 2.980 -0.934
H24 0.152 1.065 -1.571
H25 -1.402 -0.688 -2.364

1.941 eV higher:
Positions:
C1 -2.408 -3.896 -0.327
O2 -2.084 -2.774 -1.126
C3 -1.215 -1.874 -0.597
C4 -0.618 -1.996 0.653
C5 0.264 -1.006 1.089
C6 0.562 0.098 0.307
C7 1.263 1.144 0.988
C8 0.810 2.482 0.953
C9 1.067 3.642 0.330
C10 2.127 3.851 -0.661
O11 2.336 4.927 -1.181
C12 -0.055 0.206 -0.945
C13 -0.928 -0.765 -1.397
H14 -1.522 -4.494 -0.109
H15 -2.878 -3.590 0.609
H16 -3.108 -4.485 -0.909
H17 -0.822 -2.842 1.290
H18 0.727 -1.112 2.063
H19 2.354 1.254 0.094
H20 1.927 0.868 1.748
H21 -0.014 2.460 1.659
H22 0.469 4.518 0.546
H23 2.743 2.980 -0.934
H24 0.152 1.065 -1.571
H25 -1.402 -0.688 -2.364

CC(C)(C)C[C@@H](O)CN

1.578 eV higher:
Positions:
C1 -0.884 -0.400 1.957
C2 -0.204 -1.225 0.745
C3 -1.035 -2.545 0.574
C4 1.220 -1.446 1.117
C5 -0.398 -0.371 -0.545
C6 0.318 0.979 -0.523
O7 1.709 0.848 -0.628
C8 -0.181 1.835 -1.719
N9 0.606 3.013 -1.905
H10 -0.269 0.565 2.172
H11 -1.815 -0.146 1.745
H12 -0.741 -1.015 2.899
H13 -0.972 -3.133 1.573
H14 -2.019 -2.326 0.391
H15 -0.636 -3.028 -0.253
H16 1.808 -0.639 1.272
H17 1.730 -2.057 0.296
H18 1.296 -2.075 1.947
H19 0.120 -0.957 -1.334
H20 -1.432 -0.127 -0.720
H21 0.071 1.612 0.315
H22 2.080 1.684 -1.029
H23 -1.277 1.981 -1.628
H24 -0.022 1.198 -2.733
H25 0.299 3.643 -1.206
H26 0.518 3.501 -2.725

Relaxed:
Positions:
C1 -0.832 -0.385 1.963
C2 -0.217 -1.144 0.789
C3 -0.992 -2.446 0.589
C4 1.239 -1.480 1.107
C5 -0.343 -0.332 -0.509
C6 0.332 1.025 -0.567
O7 1.734 0.860 -0.691
C8 -0.177 1.832 -1.754
N9 0.618 3.055 -1.869
H10 -0.286 0.532 2.185
H11 -1.874 -0.123 1.759
H12 -0.813 -1.004 2.862
H13 -0.947 -3.062 1.489
H14 -2.043 -2.248 0.368
H15 -0.574 -3.024 -0.237
H16 1.824 -0.583 1.293
H17 1.705 -2.008 0.275
H18 1.287 -2.121 1.989
H19 0.051 -0.924 -1.340
H20 -1.411 -0.180 -0.701
H21 0.111 1.594 0.346
H22 2.046 1.693 -1.070
H23 -1.250 2.014 -1.639
H24 -0.026 1.244 -2.661
H25 0.314 3.744 -1.194
H26 0.524 3.471 -2.783

C#C/C(=C\C=C)C(=O)CO

0.437 eV higher:
Positions:
C1 -1.937 1.759 0.562
C2 -1.054 0.975 0.305
C3 -0.067 0.026 -0.015
C4 1.154 0.086 0.423
C5 1.672 1.122 1.320
C6 2.959 1.091 1.743
C7 -0.425 -1.093 -0.901
O8 0.353 -1.968 -1.275
C9 -1.885 -1.191 -1.436
O10 -2.057 -2.350 -2.249
H11 -2.728 2.458 0.819
H12 1.856 -0.725 0.097
H13 0.978 1.912 1.628
H14 3.340 1.918 2.412
H15 3.688 0.331 1.418
H16 -2.070 -0.297 -1.992
H17 -2.554 -1.263 -0.504
H18 -1.225 -2.726 -2.289

Relaxed:
Positions:
C1 -1.937 1.774 0.573
C2 -1.078 0.970 0.300
C3 -0.082 0.005 -0.035
C4 1.189 0.075 0.428
C5 1.695 1.107 1.297
C6 2.964 1.110 1.732
C7 -0.458 -1.127 -0.926
O8 0.342 -1.982 -1.257
C9 -1.880 -1.205 -1.425
O10 -2.066 -2.327 -2.236
H11 -2.691 2.481 0.819
H12 1.863 -0.713 0.113
H13 1.011 1.891 1.595
H14 3.333 1.888 2.385
H15 3.654 0.331 1.439
H16 -2.104 -0.281 -1.969
H17 -2.549 -1.230 -0.560
H18 -1.206 -2.766 -2.274

CC(=O)/C=C\CC1CCC1

Relaxed:
Positions:
C1 1.180 1.267 3.491
C2 0.530 0.758 2.229
O3 0.127 -0.386 2.146
C4 0.438 1.747 1.127
C5 -0.320 1.644 0.024
C6 -1.202 0.513 -0.390
C7 -0.569 -0.267 -1.534
C8 -1.264 -1.560 -2.014
C9 0.138 -2.179 -2.214
C10 0.692 -1.112 -1.245
H11 2.215 1.543 3.282
H12 1.153 0.499 4.257
H13 0.672 2.166 3.840
H14 1.018 2.652 1.267
H15 -0.272 2.475 -0.674
H16 -2.158 0.922 -0.730
H17 -1.386 -0.159 0.444
H18 -0.385 0.392 -2.387
H19 -1.788 -2.039 -1.187
H20 -1.929 -1.496 -2.873
H21 0.497 -2.020 -3.229
H22 0.273 -3.225 -1.950
H23 1.664 -0.673 -1.465
H24 0.680 -1.463 -0.214

1.700 eV higher:
Positions:
C1 1.132 1.275 3.457
C2 0.614 0.721 2.253
O3 0.112 -0.452 2.202
C4 0.402 1.769 1.184
C5 -0.344 1.595 0.043
C6 -1.229 0.552 -0.387
C7 -0.621 -0.254 -1.478
C8 -1.248 -1.590 -2.012
C9 0.257 -2.172 -2.236
C10 0.654 -1.094 -1.235
H11 2.225 1.576 3.275
H12 1.181 0.440 4.244
H13 0.665 2.227 3.804
H14 1.041 2.660 1.296
H15 -0.295 2.549 -0.622
H16 -2.169 0.932 -0.729
H17 -1.363 -0.216 0.438
H18 -0.332 0.413 -2.435
H19 -1.739 -1.983 -1.208
H20 -1.921 -1.477 -2.971
H21 0.576 -1.995 -3.239
H22 0.240 -3.237 -1.873
H23 1.689 -0.711 -1.450
H24 0.666 -1.421 -0.257

CS(=O)(=O)CC[C@@H](Cl)[C@H]1CO1

Relaxed:
Positions:
C1 -1.244 -0.135 -3.297
S2 -0.119 -0.296 -1.948
O3 0.700 -1.451 -2.178
O4 0.509 0.979 -1.733
C5 -1.180 -0.646 -0.564
C6 -0.356 -0.744 0.717
C7 -0.035 0.603 1.346
Cl8 -1.554 1.371 1.928
C9 0.908 0.448 2.496
C10 2.345 0.597 2.266
O11 1.586 1.621 2.915
H12 -1.904 0.707 -3.114
H13 -1.797 -1.063 -3.416
H14 -0.627 0.051 -4.173
H15 -1.665 -1.593 -0.794
H16 -1.929 0.143 -0.498
H17 0.582 -1.264 0.507
H18 -0.905 -1.348 1.439
H19 0.385 1.292 0.619
H20 0.565 -0.188 3.306
H21 3.044 0.071 2.903
H22 2.693 0.849 1.272

8.504 eV higher:
Positions:
C1 -1.322 -0.092 -3.158
S2 -0.233 -0.289 -1.996
O3 0.550 -1.474 -2.105
O4 0.365 0.826 -1.638
C5 -1.182 -0.618 -0.478
C6 -0.381 -0.923 0.772
C7 -0.163 0.550 1.203
Cl8 -1.652 1.399 2.023
C9 1.070 0.439 2.511
C10 2.227 0.458 2.045
O11 1.720 1.592 2.868
H12 -1.845 0.692 -3.263
H13 -1.948 -1.211 -3.213
H14 -0.798 0.003 -4.247
H15 -1.716 -1.623 -0.952
H16 -2.034 0.201 -0.422
H17 0.503 -1.305 0.469
H18 -0.916 -1.441 1.280
H19 0.560 1.203 0.438
H20 0.692 -0.177 3.138
H21 3.071 -0.053 2.810
H22 2.723 0.966 1.138

C=C/C=C(/CF)C(=O)C(F)F

9.151 eV higher:
Positions:
C1 1.139 1.638 -2.757
C2 1.031 1.325 -1.479
C3 0.019 0.126 -1.186
C4 -0.123 -0.283 -0.035
C5 -0.985 -1.619 0.124
F6 -2.302 -1.572 0.586
C7 -0.055 0.614 1.302
O8 0.263 1.509 1.247
C9 -0.296 -0.479 2.378
F10 0.060 0.393 3.540
F11 0.796 -1.438 2.470
H12 0.884 1.094 -3.715
H13 1.812 2.316 -2.834
H14 1.122 1.978 -0.721
H15 0.019 -0.353 -2.073
H16 -1.165 -2.109 -0.710
H17 -0.492 -2.444 0.729
H18 -1.114 -1.001 2.743

Relaxed:
Positions:
C1 1.189 1.605 -2.757
C2 0.866 1.307 -1.490
C3 0.112 0.107 -1.186
C4 -0.315 -0.334 0.017
C5 -1.023 -1.649 0.104
F6 -2.284 -1.469 0.677
C7 -0.107 0.436 1.272
O8 0.121 1.621 1.318
C9 -0.205 -0.357 2.588
F10 0.089 0.438 3.623
F11 0.723 -1.358 2.550
H12 0.887 0.965 -3.576
H13 1.749 2.495 -3.000
H14 1.153 1.959 -0.680
H15 -0.111 -0.523 -2.042
H16 -1.166 -2.068 -0.889
H17 -0.494 -2.366 0.728
H18 -1.186 -0.803 2.742

Nc1ccnc([SiH3])n1

4.532 eV higher:
Positions:
N1 1.958 -0.723 -1.459
C2 1.043 -0.274 -0.959
C3 0.136 0.701 -1.738
C4 -1.023 1.314 -1.067
N5 -1.318 0.916 0.142
C6 -0.553 -0.040 0.762
Si7 -1.041 -0.424 2.560
N8 0.529 -0.593 0.211
H9 2.244 -0.967 -2.576
H10 2.421 -1.585 -1.018
H11 0.501 0.992 -2.599
H12 -1.571 1.954 -1.405
H13 -2.519 -0.793 2.567
H14 -0.750 0.681 3.525
H15 -0.186 -1.615 3.035

Relaxed:
Positions:
N1 2.041 -0.786 -1.481
C2 0.913 -0.216 -0.968
C3 0.160 0.719 -1.693
C4 -0.931 1.262 -1.054
N5 -1.286 0.933 0.197
C6 -0.506 0.031 0.804
Si7 -1.001 -0.420 2.566
N8 0.578 -0.560 0.277
H9 2.164 -0.791 -2.476
H10 2.392 -1.581 -0.977
H11 0.427 1.005 -2.700
H12 -1.555 1.990 -1.555
H13 -2.438 -0.741 2.592
H14 -0.743 0.734 3.449
H15 -0.213 -1.579 3.018